Calculated bonds broken and formed (isolated molecules, 298.15 K, bond dissociation enthalpies in kcal/mol, from a machine-learned potential, ±0.5 kcal/mol):

COC(=O)CSCCc1ccccc1 + S -> SCSCCc1ccccc1 + COC=O: ΔH 8.2 kcal/mol
  broken: C-C in COC(=O)CSCCc1ccccc1 85.0, S-H in S 90.9
  formed: C-S in SCSCCc1ccccc1 68.3, C-H in COC=O 99.4

CNc1[nH]cnc1C + [H][H] -> CN + Cc1c[nH]cn1: ΔH -11.0 kcal/mol
  broken: N-C in CNc1[nH]cnc1C 104.6, H-H in [H][H] 104.1
  formed: N-H in CN 99.5, C-H in Cc1c[nH]cn1 120.2

C=CCNCO + C -> C=CCNCC + O: ΔH -4.7 kcal/mol
  broken: C-O in C=CCNCO 91.7, C-H in C 104.7
  formed: C-C in C=CCNCC 82.5, O-H in O 118.6

Clc1cnccc1C1CC1 + F -> FC1CC1 + Clc1cccnc1: ΔH 16.9 kcal/mol
  broken: C-C in Clc1cnccc1C1CC1 114.3, F-H in F 136.3
  formed: C-F in FC1CC1 119.8, C-H in Clc1cccnc1 113.9